Electron affinities of radicals (computed, isolated molecules, 298.15 K, ±0.5 kcal/mol):

radical                            anion                               electron affinity (kcal/mol)
C=CCC(=C[O])C1CC1                  C=CCC(=C[O-])C1CC1                  40.9
C=CCC=C(B([O])O)C1CC1              C=CCC=C(B([O-])O)C1CC1              73.6
C=CCC=C([N]C(C)=O)C1CC1            C=CCC=C([N-]C(C)=O)C1CC1            54.4
[CH2]C(=O)NC(=CCC=C)C1CC1          C=CCC=C(NC([CH2-])=O)C1CC1          41.8
CC#CC=C([CH]C(C)=O)C1CC1           CC#CC=C([CH-]C(C)=O)C1CC1           44.7
[CH2]C(=O)CC(=CC#CC)C1CC1          [CH2-]C(=O)CC(=CC#CC)C1CC1          45.5
CC(=C[S])C1CC1                     CC(=C[S-])C1CC1                     46.3
[CH2]C(=O)CC(=C[SiH3])C1CC1        [CH2-]C(=O)CC(=C[SiH3])C1CC1        49.2
CC(=O)[CH]C(=C[SiH3])C1CC1         CC(=O)[CH-]C(=C[SiH3])C1CC1         52.9
[CH2]C(=O)CC(=Cc1ccc(Cl)cc1)C1CC1  [CH2-]C(=O)CC(=Cc1ccc(Cl)cc1)C1CC1  53.6
CC(=O)[CH]C(=Cc1ccc(Cl)cc1)C1CC1   CC(=O)[CH-]C(=Cc1ccc(Cl)cc1)C1CC1   51.3
[CH2]C(=O)NC(=CC1CO1)C1CC1         [CH2-]C(=O)NC(=CC1CO1)C1CC1         42.4
CC(=O)[N]C(=CC1CO1)C1CC1           CC(=O)[N-]C(=CC1CO1)C1CC1           57.6
[CH2]C(=O)NC=C(C(F)F)C1CC1         [CH2-]C(=O)NC=C(C(F)F)C1CC1         53.9
CC(=O)[N]C=C(C(F)F)C1CC1           CC(=O)[N-]C=C(C(F)F)C1CC1           64.9